A distorted molecule: calculated positions (Å) and forces (eV/Å, ±0.009); atoms in the order of the SMILES, hydrogens last

CC(=O)NC#CCc1ccco1:

Energy above the relaxed shape: 0.220 eV

C1: at (-2.169, 1.662, -1.056); force (-1.018, 0.225, -0.812)
C2: at (-2.942, 0.548, -1.758); force (0.488, 0.465, -0.265)
O3: at (-3.783, 0.678, -2.623); force (0.073, 0.391, 0.328)
N4: at (-2.564, -0.715, -1.395); force (0.970, -1.483, 1.225)
C5: at (-1.612, -1.034, -0.436); force (-1.098, 0.540, -1.074)
C6: at (-0.777, -1.240, 0.406); force (-0.157, 0.135, -0.165)
C7: at (0.291, -1.469, 1.369); force (-0.176, -1.233, 0.669)
C8: at (1.517, -0.683, 1.055); force (-2.099, -0.061, 0.899)
C9: at (2.762, -1.022, 0.797); force (2.293, -0.284, -0.689)
C10: at (3.480, 0.217, 0.612); force (0.236, -0.005, 0.060)
C11: at (2.600, 1.206, 0.809); force (-1.567, -0.095, 0.326)
O12: at (1.356, 0.650, 1.099); force (0.505, 1.039, -0.253)
H13: at (-1.108, 1.571, -1.196); force (0.464, -0.273, -0.083)
H14: at (-2.371, 1.650, -0.001); force (-0.070, -0.068, 0.481)
H15: at (-2.495, 2.613, -1.476); force (-0.036, -0.138, 0.057)
H16: at (-3.060, -1.482, -1.841); force (0.172, 0.377, 0.116)
H17: at (0.530, -2.564, 1.339); force (-0.006, 0.924, 0.065)
H18: at (-0.087, -1.275, 2.404); force (0.434, 0.033, -0.758)
H19: at (3.169, -2.013, 0.709); force (-0.070, -0.028, 0.021)
H20: at (4.503, 0.412, 0.384); force (0.445, -0.322, -0.115)
H21: at (2.600, 2.283, 0.793); force (0.217, -0.139, -0.033)